Calculated electron affinities of radicals (isolated molecules, 298.15 K, from a machine-learned potential, ±0.5 kcal/mol)

| radical | anion | electron affinity (kcal/mol) |
| --- | --- | --- |
| C[C](C=O)[Si](C)(C)C | C[C-](C=O)[Si](C)(C)C | 46.8 |